Computed tautomeric equilibria (gas phase, 298.15 K, machine-learned potential, ±1.7 kJ/mol)

tautomer A,tautomer B,ΔH (A to B) (kJ/mol),ΔG (A to B) (kJ/mol)
COCC(CC=O)OC,COCC(C=CO)OC,32,29